## Bond strengths (calculated, gas phase, 298.15 K, some bonds left out, ±0.5 kcal/mol)

### NS(=O)(=O)CC(O)(CN=CC1CCCCCCC1)c1nnsn1

| bond | radicals formed | bond dissociation enthalpy (kcal/mol) |
| --- | --- | --- |
| O-H | NS(=O)(=O)CC([O])(CN=CC1CCCCCCC1)c1nnsn1 + [H] | 110.4 |
| N-H | [NH]S(=O)(=O)CC(O)(CN=CC1CCCCCCC1)c1nnsn1 + [H] | 106.9 |
| C-H | NS(=O)(=O)[CH]C(O)(CN=CC1CCCCCCC1)c1nnsn1 + [H] | 100.1 |
| C-C | NS(=O)(=O)C[C](O)CN=CC1CCCCCCC1 + [c]1nnsn1 | 98.9 |
| C-H | NS(=O)(=O)CC(O)(CN=[C]C1CCCCCCC1)c1nnsn1 + [H] | 98.4 |
| C-H | NS(=O)(=O)CC(O)(CN=CC1C[CH]CCCCC1)c1nnsn1 + [H] | 95.9 |
| C-H | NS(=O)(=O)CC(O)(CN=CC1CC[CH]CCCC1)c1nnsn1 + [H] | 95.9 |
| C-H | NS(=O)(=O)CC(O)(CN=CC1CCC[CH]CCC1)c1nnsn1 + [H] | 95.6 |
| C-H | NS(=O)(=O)CC(O)(CN=CC1[CH]CCCCCC1)c1nnsn1 + [H] | 94.5 |
| C-H | NS(=O)(=O)CC(O)([CH]N=CC1CCCCCCC1)c1nnsn1 + [H] | 89.8 |
| C-C | [CH]=NCC(O)(CS(N)(=O)=O)c1nnsn1 + [CH]1CCCCCCC1 | 89.0 |
| C-O | NS(=O)(=O)C[C](CN=CC1CCCCCCC1)c1nnsn1 + [OH] | 84.6 |
| C-H | NS(=O)(=O)CC(O)(CN=C[C]1CCCCCCC1)c1nnsn1 + [H] | 82.4 |
| C-C | [CH2]S(N)(=O)=O + O[C](CN=CC1CCCCCCC1)c1nnsn1 | 79.8 |
| C-N | [CH2]C(O)(CS(N)(=O)=O)c1nnsn1 + [N]=CC1CCCCCCC1 | 78.7 |
| N-S | [NH2] + O=[S](=O)CC(O)(CN=CC1CCCCCCC1)c1nnsn1 | 78.5 |
| C-S | N[S](=O)=O + [CH2]C(O)(CN=CC1CCCCCCC1)c1nnsn1 | 76.1 |
| C-C | NS(=O)(=O)C[C](O)c1nnsn1 + [CH2]N=CC1CCCCCCC1 | 65.2 |

### CP(C)C1CCC1[Si](C)(C)C

| bond | radicals formed | bond dissociation enthalpy (kcal/mol) |
| --- | --- | --- |
| C-H | [CH2][Si](C)(C)C1CCC1P(C)C + [H] | 101.2 |
| C-H | CP(C)C1[CH]CC1[Si](C)(C)C + [H] | 98.5 |
| C-H | [CH2]P(C)C1CCC1[Si](C)(C)C + [H] | 98.0 |
| C-H | CP(C)C1C[CH]C1[Si](C)(C)C + [H] | 97.8 |
| C-H | CP(C)C1CC[C]1[Si](C)(C)C + [H] | 94.2 |
| C-Si | C[Si](C)C1CCC1P(C)C + [CH3] | 93.1 |
| C-H | CP(C)[C]1CCC1[Si](C)(C)C + [H] | 92.5 |
| C-Si | CP(C)C1[CH]CC1 + C[Si](C)C | 89.3 |
| C-P | [CH3] + C[P]C1CCC1[Si](C)(C)C | 74.5 |
| C-P | C[P]C + C[Si](C)(C)C1[CH]CC1 | 72.5 |

### NC(=O)C(N)C(=O)OC[N+](=O)[O-]

| bond | radicals formed | bond dissociation enthalpy (kcal/mol) |
| --- | --- | --- |
| N-H | [NH]C(=O)C(N)C(=O)OC[N+](=O)[O-] + [H] | 114.9 |
| C-N | [NH2] + NC([C]=O)C(=O)OC[N+](=O)[O-] | 102.9 |
| N-H | [NH]C(C(N)=O)C(=O)OC[N+](=O)[O-] + [H] | 102.6 |
| C-O | NC(=O)C(N)[C]=O + [O]C[N+](=O)[O-] | 100.3 |
| C-H | NC(=O)C(N)C(=O)O[CH][N+](=O)[O-] + [H] | 99.1 |
| C-O | NC(=O)C(N)C([O])=O + [CH2][N+](=O)[O-] | 88.9 |
| C-H | N[C](C(N)=O)C(=O)OC[N+](=O)[O-] + [H] | 81.0 |
| C-N | NC(=O)[CH]C(=O)OC[N+](=O)[O-] + [NH2] | 80.2 |
| C-C | N[CH]C(N)=O + O=[C]OC[N+](=O)[O-] | 78.9 |
| C-C | N[C]=O + N[CH]C(=O)OC[N+](=O)[O-] | 67.0 |
| C-N | [CH2]OC(=O)C(N)C(N)=O + O=[N+][O-] | 59.5 |

### C1CCC2CNCSCCC2C1

| bond | radicals formed | bond dissociation enthalpy (kcal/mol) |
| --- | --- | --- |
| C-H | [CH]1CCC2CNCSCCC2C1 + [H] | 99.0 |
| C-H | [CH]1CCCC2CCSCNCC12 + [H] | 97.8 |
| C-H | [CH]1CCCC2CNCSCCC12 + [H] | 97.8 |
| C-H | [CH]1CCC2CCSCNCC2C1 + [H] | 96.9 |
| C-H | C1CCC2CCSCNC[C]2C1 + [H] | 96.5 |
| C-H | [CH]1CSCNCC2CCCCC12 + [H] | 93.5 |
| C-H | C1CCC2CNCSCC[C]2C1 + [H] | 93.1 |
| N-H | C1CCC2C[N]CSCCC2C1 + [H] | 91.0 |
| C-H | [CH]1NCSCCC2CCCCC12 + [H] | 88.6 |
| C-H | [CH]1CC2CCCCC2CNCS1 + [H] | 88.1 |
| C-H | [CH]1NCC2CCCCC2CCS1 + [H] | 83.1 |

### CS(=O)(=O)n1ccc(=O)cc1

| bond | radicals formed | bond dissociation enthalpy (kcal/mol) |
| --- | --- | --- |
| C-H | CS(=O)(=O)n1c[c]c(=O)cc1 + [H] | 116.0 |
| C-H | CS(=O)(=O)n1[c]cc(=O)cc1 + [H] | 113.3 |
| C-H | [CH2]S(=O)(=O)n1ccc(=O)cc1 + [H] | 104.0 |
| C-S | [CH3] + O=c1ccn([S](=O)=O)cc1 | 76.4 |
| N-S | C[S](=O)=O + O=C1C=C[N]C=C1 | 58.0 |

### COC(=O)c1cc(C(C)=O)nc(C)n1

| bond | radicals formed | bond dissociation enthalpy (kcal/mol) |
| --- | --- | --- |
| C-H | COC(=O)c1[c]c(C(C)=O)nc(C)n1 + [H] | 117.9 |
| C-C | COC(=O)c1cc(C(C)=O)n[c]n1 + [CH3] | 103.5 |
| C-H | [CH2]OC(=O)c1cc(C(C)=O)nc(C)n1 + [H] | 99.4 |
| C-C | CO[C]=O + CC(=O)c1c[c]nc(C)n1 | 98.0 |
| C-H | [CH2]C(=O)c1cc(C(=O)OC)nc(C)n1 + [H] | 95.4 |
| C-H | [CH2]c1nc(C(C)=O)cc(C(=O)OC)n1 + [H] | 93.3 |
| C-C | COC(=O)c1c[c]nc(C)n1 + C[C]=O | 91.8 |
| C-C | COC(=O)c1cc([C]=O)nc(C)n1 + [CH3] | 89.4 |
| C-O | [CH3] + CC(=O)c1cc(C([O])=O)nc(C)n1 | 88.6 |

### CC(C)COc1cccc(N(C)C)c1

| bond | radicals formed | bond dissociation enthalpy (kcal/mol) |
| --- | --- | --- |
| C-H | CC(C)COc1[c]ccc(N(C)C)c1 + [H] | 113.7 |
| C-H | CC(C)COc1cc[c]c(N(C)C)c1 + [H] | 112.1 |
| C-H | CC(C)COc1c[c]cc(N(C)C)c1 + [H] | 112.0 |
| C-H | CC(C)COc1[c]c(N(C)C)ccc1 + [H] | 111.4 |
| C-H | [CH2]C(C)COc1cccc(N(C)C)c1 + [H] | 101.8 |
| C-O | CC(C)C[O] + CN(C)c1c[c]ccc1 | 101.7 |
| C-H | C[C](C)COc1cccc(N(C)C)c1 + [H] | 97.9 |
| C-H | CC(C)[CH]Oc1cccc(N(C)C)c1 + [H] | 96.4 |
| C-N | CC(C)COc1c[c]ccc1 + C[N]C | 94.3 |
| C-H | [CH2]N(C)c1cccc(OCC(C)C)c1 + [H] | 90.1 |
| C-C | [CH3] + C[CH]COc1cccc(N(C)C)c1 | 89.8 |
| C-C | C[CH]C + [CH2]Oc1cccc(N(C)C)c1 | 86.8 |
| C-N | C[N]c1cccc(OCC(C)C)c1 + [CH3] | 69.2 |
| C-O | [CH2]C(C)C + CN(C)c1cccc([O])c1 | 67.2 |

### C#Cc1ccc(C)nn1

| bond | radicals formed | bond dissociation enthalpy (kcal/mol) |
| --- | --- | --- |
| C-C | [C]#C + Cc1cc[c]nn1 | 134.0 |
| C-H | [C]#Cc1ccc(C)nn1 + [H] | 133.8 |
| C-H | C#Cc1[c]cc(C)nn1 + [H] | 111.9 |
| C-H | C#Cc1c[c]c(C)nn1 + [H] | 110.8 |
| C-C | C#Cc1cc[c]nn1 + [CH3] | 102.4 |
| C-H | C#Cc1ccc([CH2])nn1 + [H] | 90.9 |